# Computed electron affinities of radicals (gas phase, 298.15 K, from a machine-learned potential, ±0.02 eV)

radical,anion,electron affinity (eV)
O=C1[CH]C(O)CN1O,O=C1[CH-]C(O)CN1O,2.399
[O]C1CC(=O)N(O)C1,O=C1CC([O-])CN1O,2.717
[O]N1CC(O)CC1=O,O=C1CC(O)CN1[O-],1.821